Calculated enthalpies of isomers (isolated molecules, 298.15 K):

C13H20N2O2S (±3 kJ/mol)

| isomer | relative enthalpy (kJ/mol) |
| --- | --- |
| NS(=O)(=O)c1cccc(NCC2CCCCC2)c1 | 0.0 |
| O=S(=O)(NC1CCCCCCC1)c1ccccn1 | 68.0 |
| COC1(SC[C@@H](O)c2cnccn2)CCCCC1 | 71.4 |
| CS[C@@H](O/C=C\[C@H]1CCNC1)N(C)c1ccoc1 | 259.1 |
| CCOCC[C@@H]1CC[C@H]1Sc1nnccc1OC | 272.4 |

C7H10O4 (±2 kJ/mol)

| isomer | relative enthalpy (kJ/mol) |
| --- | --- |
| CC(=O)CC/C(O)=C/C(=O)O | 0.0 |
| CC(=O)CCC(=O)OC(C)=O | 1.3 |
| CCOC(=O)/C=C\CC(=O)O | 29.4 |
| CC(=O)O/C=C(/C)OC(C)=O | 60.9 |
| O=C=C(CCCO)CC(=O)O | 106.2 |
| C=CO[C@@H](/C=C\O)CC(=O)O | 144.0 |
| C=C[C@@H](C=O)OC(=O)CCO | 147.7 |
| CC#CC[C@@H](O)[C@@H](O)C(=O)O | 162.9 |
| CC(=O)CC(=O)OC[C@@H]1CO1 | 169.9 |
| O=C1OC[C@@H](CO)[C@@H]1[C@@H]1CO1 | 171.0 |
| COCC(=C=O)COC(C)=O | 180.4 |
| CC(=O)CC(=O)[C@@H](O)[C@@H]1CO1 | 199.4 |

C6H12OS (±0.8 kJ/mol)

| isomer | relative enthalpy (kJ/mol) |
| --- | --- |
| CS[C@@H]1C[C@H](C)CO1 | 0.0 |
| CS[C@@H]1C[C@@H](C)CO1 | 0.6 |

C7H11Cl (±0.8 kJ/mol)

| isomer | relative enthalpy (kJ/mol) |
| --- | --- |
| C=CC[C@@H]1CC[C@H]1Cl | 0.0 |
| C=CC[C@@H]1CC[C@@H]1Cl | 4.0 |

C13H20FN5O3 (±1.3 kJ/mol)

| isomer | relative enthalpy (kJ/mol) |
| --- | --- |
| O=C(Oc1cnc[nH]1)[C@@]1(CO[C@@H]2CCCN2)C[C@@H](F)NCN1 | 0.0 |
| O=C(Oc1cnc[nH]1)[C@@]1(CO[C@H]2CCCN2)C[C@@H](F)NCN1 | 2.3 |
| O=C(Oc1cnc[nH]1)[C@@]1(CO[C@@H]2CCCN2)C[C@H](F)NCN1 | 3.5 |
| O=C(Oc1cnc[nH]1)[C@@]1(CO[C@H]2CCCN2)C[C@H](F)NCN1 | 4.4 |

C10H14N2OS (±3 kJ/mol)

| isomer | relative enthalpy (kJ/mol) |
| --- | --- |
| CSc1cccc(C(=O)NCCN)c1 | 0.0 |
| CS[C@@H](CN)NC(=O)c1ccccc1 | 4.6 |
| Cc1ccc(NC(=S)NCCO)cc1 | 19.8 |
| OCCNC(=S)NCc1ccccc1 | 29.9 |
| CN(C)c1cccc(C(=O)NCS)c1 | 33.4 |
| CN(C)[C@@H](S)NC(=O)c1ccccc1 | 40.0 |
| CCNC(=S)Nc1ccc(OC)cc1 | 57.1 |
| CC(C)NC(=S)NOc1ccccc1 | 165.5 |

C13H21N5O2 (±1.3 kJ/mol)

| isomer | relative enthalpy (kJ/mol) |
| --- | --- |
| O=C(O)[C@@H](N[C@H]1C[C@@H]2CCCCN[C@@H]2C1)c1ncn[nH]1 | 0.0 |
| O=C(O)[C@@H](N[C@@H]1C[C@@H]2CCCCN[C@@H]2C1)c1ncn[nH]1 | 0.6 |
| O=C(O)[C@@H](N[C@@H]1C[C@@H]2CCCCN[C@H]2C1)c1ncn[nH]1 | 5.0 |
| O=C(O)[C@@H](N[C@@H]1C[C@H]2CCCCN[C@H]2C1)c1ncn[nH]1 | 10.9 |

C13H17N (±1 kJ/mol)

| isomer | relative enthalpy (kJ/mol) |
| --- | --- |
| C=CC[C@@H]1CC[C@H](c2ccncc2)C1 | 0.0 |
| C=CC[C@@H]1CC[C@@H](c2ccncc2)C1 | 0.2 |